Calculated reaction enthalpies from bond strengths (gas phase, 298.15 K, bond dissociation enthalpies in kcal/mol, machine-learned potential, ±0.5 kcal/mol)

CC(=O)C1CCC=C1S + hydrogen ([H][H]) → CC(=O)C1C=CCC1 + hydrogen sulfide (S); broken C-S in CC(=O)C1CCC=C1S 91.2, H-H in hydrogen ([H][H]) 104.1; formed C-H in CC(=O)C1C=CCC1 113.9, S-H in hydrogen sulfide (S) 90.9; ΔH 195.3 - 204.8 = -9.5 kcal/mol